## Bonds broken and formed, computed (isolated molecules, 298.15 K, bond dissociation enthalpies in kJ/mol, ±1.8 kJ/mol)

O=CNc1cnns1 + Br (hydrogen bromide) → O=CNBr + c1csnn1: ΔH 114.5 kJ/mol
  broken: N-C in O=CNc1cnns1 481.5, Br-H in Br (hydrogen bromide) 364.7
  formed: N-Br in O=CNBr 233.9, C-H in c1csnn1 497.8

SCBr + Cl (hydrogen chloride) → ClCBr + S (hydrogen sulfide): ΔH 20.3 kJ/mol
  broken: C-S in SCBr 302.5, Cl-H in Cl (hydrogen chloride) 431.1
  formed: C-Cl in ClCBr 332.8, S-H in S (hydrogen sulfide) 380.5